# Electron affinities of radicals (computed, gas phase, 298.15 K, ±0.5 kcal/mol)

| radical | anion | electron affinity (kcal/mol) |
| --- | --- | --- |
| N#CCCC(C[NH])c1ccc(Cl)cc1 | N#CCCC(C[NH-])c1ccc(Cl)cc1 | 35.3 |
| N#C[CH]CC(CN)c1ccc(Cl)cc1 | N#C[CH-]CC(CN)c1ccc(Cl)cc1 | 41.0 |
| [NH]c1cc(C(N)=O)no1 | [NH-]c1cc(C(N)=O)no1 | 56.0 |
| [NH]C(=O)c1cc(N)on1 | [NH-]C(=O)c1cc(N)on1 | 72.1 |